## Enthalpies of homolysis, calculated (isolated molecules, 298.15 K, ±1.9 kJ/mol)

### CC=NCOC(C)=O

bond	radicals formed	enthalpy of homolysis (kJ/mol)
C-H	[CH2]C(=O)OCN=CC + [H]	412.5
C-H	C[C]=NCOC(C)=O + [H]	409.8
C-O	CC=NC[O] + C[C]=O	407.5
C-C	CC=NCO[C]=O + [CH3]	391.8
C-C	[CH3] + [CH]=NCOC(C)=O	387.0
C-H	[CH2]C=NCOC(C)=O + [H]	383.2
C-H	CC=N[CH]OC(C)=O + [H]	354.1
C-O	[CH2]N=CC + CC([O])=O	328.5
C-N	CC=[N] + [CH2]OC(C)=O	317.2

### CCC=NC

bond	radicals formed	enthalpy of homolysis (kJ/mol)
C-H	[CH2]CC=NC + [H]	426.2
C-H	CC[C]=NC + [H]	403.2
C-C	[CH2]C + [CH]=NC	373.0
C-H	[CH2]N=CCC + [H]	372.4
C-H	C[CH]C=NC + [H]	362.9
C-C	[CH3] + [CH2]C=NC	327.8
C-N	CCC=[N] + [CH3]	309.0

### CCC=NCBr

bond	radicals formed	enthalpy of homolysis (kJ/mol)
C-H	[CH2]CC=NCBr + [H]	426.6
C-H	CC[C]=NCBr + [H]	409.2
C-C	[CH2]C + [CH]=NCBr	384.7
C-H	CCC=N[CH]Br + [H]	365.4
C-H	C[CH]C=NCBr + [H]	361.7
C-C	[CH3] + [CH2]C=NCBr	329.3
C-N	CCC=[N] + [CH2]Br	309.4
C-Br	[CH2]N=CCC + [Br]	245.4

### CCC=NCC(F)(F)F

bond	radicals formed	enthalpy of homolysis (kJ/mol)
C-F	CCC=NC[C](F)F + [F]	536.1
C-H	[CH2]CC=NCC(F)(F)F + [H]	426.6
C-H	CC[C]=NCC(F)(F)F + [H]	408.4
C-C	[CH2]C + [CH]=NCC(F)(F)F	383.3
C-H	CCC=N[CH]C(F)(F)F + [H]	379.8
C-C	[CH2]N=CCC + F[C](F)F	369.8
C-H	C[CH]C=NCC(F)(F)F + [H]	365.6
C-C	[CH3] + [CH2]C=NCC(F)(F)F	333.1
C-N	CCC=[N] + [CH2]C(F)(F)F	320.0

### CCC=NCC(N)=O

bond	radicals formed	enthalpy of homolysis (kJ/mol)
N-H	CCC=NCC([NH])=O + [H]	482.6
C-N	CCC=NC[C]=O + [NH2]	428.0
C-H	[CH2]CC=NCC(N)=O + [H]	426.5
C-H	CC[C]=NCC(N)=O + [H]	409.8
C-C	[CH2]C + [CH]=NCC(N)=O	383.4
C-H	C[CH]C=NCC(N)=O + [H]	364.4
C-H	CCC=N[CH]C(N)=O + [H]	352.2
C-C	[CH3] + [CH2]C=NCC(N)=O	330.0
C-C	[CH2]N=CCC + N[C]=O	326.2
C-N	CCC=[N] + [CH2]C(N)=O	308.1

### CCC=NCC1CC1

bond	radicals formed	enthalpy of homolysis (kJ/mol)
C-H	CCC=NCC1[CH]C1 + [H]	456.3
C-H	CCC=NC[C]1CC1 + [H]	448.3
C-H	[CH2]CC=NCC1CC1 + [H]	425.8
C-H	CC[C]=NCC1CC1 + [H]	404.6
C-C	[CH2]C + [CH]=NCC1CC1	375.3
C-C	[CH2]N=CCC + [CH]1CC1	366.6
C-H	C[CH]C=NCC1CC1 + [H]	365.2
C-H	CCC=N[CH]C1CC1 + [H]	351.5
C-C	[CH3] + [CH2]C=NCC1CC1	330.7
C-N	CCC=[N] + [CH2]C1CC1	303.1

### CCC=NCCC(C)=O

bond	radicals formed	enthalpy of homolysis (kJ/mol)
C-H	[CH2]CC=NCCC(C)=O + [H]	425.4
C-H	CC[C]=NCCC(C)=O + [H]	410.3
C-H	[CH2]C(=O)CCN=CCC + [H]	403.5
C-H	CCC=NC[CH]C(C)=O + [H]	394.3
C-C	[CH2]C + [CH]=NCCC(C)=O	380.3
C-H	CCC=N[CH]CC(C)=O + [H]	366.9
C-H	C[CH]C=NCCC(C)=O + [H]	365.8
C-C	[CH2]CN=CCC + C[C]=O	356.3
C-C	CCC=NCC[C]=O + [CH3]	354.9
C-C	[CH3] + [CH2]C=NCCC(C)=O	330.9
C-N	CCC=[N] + [CH2]CC(C)=O	318.7
C-C	[CH2]N=CCC + [CH2]C(C)=O	310.6

### CCC=NCCF

bond	radicals formed	enthalpy of homolysis (kJ/mol)
C-F	[CH2]CN=CCC + [F]	475.5
C-H	[CH2]CC=NCCF + [H]	426.1
C-H	CCC=NC[CH]F + [H]	420.6
C-H	CC[C]=NCCF + [H]	408.1
C-C	[CH2]C + [CH]=NCCF	380.2
C-H	CCC=N[CH]CF + [H]	370.7
C-H	C[CH]C=NCCF + [H]	366.1
C-C	[CH2]N=CCC + [CH2]F	340.0
C-C	[CH3] + [CH2]C=NCCF	331.6
C-N	CCC=[N] + [CH2]CF	319.0